**Reaction thermochemistry (computed, isolated molecules, 298.15 K, machine-learned potential, ±1.8 kJ/mol)**

reaction,type,reaction enthalpy (kJ/mol),Gibbs energy of reaction (kJ/mol)
NC(O)C[SiH3] -> NC=C[SiH3] + O,loss of water,36,-11
NC(O)C[SiH3] + ClCl -> NC(O)C([SiH3])Cl + Cl,chlorination of a saturated carbon,-120,-117
NC(O)C[SiH3] + ClCl -> NC(O)(Cl)C[SiH3] + Cl,chlorination of a saturated carbon,-147,-144
NC(O)C[SiH3] + C -> CC[SiH3] + NCO,exchange of groups with methane,34,24
NC(O)C[SiH3] + C -> CC(N)O + C[SiH3],exchange of groups with methane,2,-4
NC(O)C[SiH3] -> NC(=O)C[SiH3] + [H][H],loss of hydrogen from the alcohol,2,-36